Conformers (calculated, isolated molecules, atoms numbered as in the SMILES, hydrogens last, from a machine-learned potential, ±0.1 kcal/mol):

C#CC/C=C\C(=O)OCC1CCC1:

conformer: shape | relative energy (kcal/mol)
1: C2-C3-C4-C5 141°; C4-C5-C6-O7 7°; C5-C6-O8-C9 179°; C6-O8-C9-C10 -83°; O8-C9-C10-C11 -168° | 0.00
2: C2-C3-C4-C5 154°; C4-C5-C6-O7 7°; C5-C6-O8-C9 -180°; C6-O8-C9-C10 -178°; O8-C9-C10-C11 70° | 0.00
3: C2-C3-C4-C5 137°; C4-C5-C6-O7 10°; C5-C6-O8-C9 179°; C6-O8-C9-C10 -82°; O8-C9-C10-C11 -169° | 0.01
4: C2-C3-C4-C5 137°; C4-C5-C6-O7 10°; C5-C6-O8-C9 180°; C6-O8-C9-C10 -177°; O8-C9-C10-C11 -53° | 0.01
5: C2-C3-C4-C5 137°; C4-C5-C6-O7 9°; C5-C6-O8-C9 179°; C6-O8-C9-C10 -176°; O8-C9-C10-C11 174° | 0.03

CSC1=C[C@H]1c1ccc(C(F)(F)F)cc1:

1: C1-S2-C3-C4 1°; C4-C5-C6-C7 29°; C8-C9-C10-F11 109° | 0.00
2: C1-S2-C3-C4 -179°; C4-C5-C6-C7 32°; C8-C9-C10-F11 152° | 0.01
3: C1-S2-C3-C4 -174°; C4-C5-C6-C7 34°; C8-C9-C10-F11 171° | 0.01
4: C1-S2-C3-C4 -2°; C4-C5-C6-C7 -63°; C8-C9-C10-F11 153° | 2.87